## Computed conformers of CC#C[C@@H]1C[C@@H]1/C=C\[SiH3] (gas phase, atoms numbered as in the SMILES, hydrogens last, from a machine-learned potential, ±0.004 eV)

| conformer | shape | energy above the lowest (eV) |
| --- | --- | --- |
| 1 | C5-C6-C7-C8 -133° | 0.000 |
| 2 | C5-C6-C7-C8 73° | 0.016 |